Bond strengths of CC(=O)OCS(=O)(=O)NCC(N)=O (calculated, gas phase, 298.15 K, ±2 kJ/mol)

bond: radicals formed; bond dissociation enthalpy (kJ/mol)
N-H: CC(=O)OCS(=O)(=O)NCC([NH])=O + [H]; 476
N-H: CC(=O)OCS(=O)(=O)[N]CC(N)=O + [H]; 434
C-N: CC(=O)OCS(=O)(=O)NC[C]=O + [NH2]; 422
C-H: CC(=O)O[CH]S(=O)(=O)NCC(N)=O + [H]; 415
C-O: C[C]=O + NC(=O)CNS(=O)(=O)C[O]; 414
C-H: [CH2]C(=O)OCS(=O)(=O)NCC(N)=O + [H]; 413
C-C: [CH3] + NC(=O)CNS(=O)(=O)CO[C]=O; 406
C-H: CC(=O)OCS(=O)(=O)N[CH]C(N)=O + [H]; 382
C-N: CC(=O)OCS([NH])(=O)=O + [CH2]C(N)=O; 369
C-O: CC([O])=O + [CH2]S(=O)(=O)NCC(N)=O; 364
C-C: [CH2]NS(=O)(=O)COC(C)=O + N[C]=O; 346
N-S: CC(=O)OC[S](=O)=O + [NH]CC(N)=O; 306
C-S: [CH2]OC(C)=O + NC(=O)CN[S](=O)=O; 294